# Bonds broken and formed, calculated (gas phase, 298.15 K, bond dissociation enthalpies in kJ/mol, machine-learned potential, ±2 kJ/mol)

[N-]=[N+]=NC(=O)CC(=O)NCBr + water (O) → OCBr + [N-]=[N+]=NC(=O)CC(N)=O; broken C-N in [N-]=[N+]=NC(=O)CC(=O)NCBr 410.7, O-H in water (O) 496.4; formed C-O in OCBr 397.4, N-H in [N-]=[N+]=NC(=O)CC(N)=O 479.1; ΔH 907.1 - 876.5 = 30.6 kJ/mol

[N-]=[N+]=NC(=O)CC(=O)NCC=O + bromine (BrBr) → O=CBr + [N-]=[N+]=NC(=O)CC(=O)NCBr; broken C-C in [N-]=[N+]=NC(=O)CC(=O)NCC=O 320.2, Br-Br in bromine (BrBr) 192.5; formed C-Br in O=CBr 283.1, C-Br in [N-]=[N+]=NC(=O)CC(=O)NCBr 267.6; ΔH 512.7 - 550.7 = -38.0 kJ/mol